Conformers (calculated, isolated molecules, atoms numbered as in the SMILES, hydrogens last, from a machine-learned potential, ±0.1 kcal/mol)

FC(F)(F)C/N=C\Cc1ccccc1

| conformer | shape | relative energy (kcal/mol) |
| --- | --- | --- |
| 1 | F1-C2-C5-N6 179°; C2-C5-N6-C7 178°; N6-C7-C8-C9 130°; C7-C8-C9-C10 -66° | 0.00 |
| 2 | F1-C2-C5-N6 64°; C2-C5-N6-C7 -102°; N6-C7-C8-C9 138°; C7-C8-C9-C10 -74° | 0.03 |
| 3 | F1-C2-C5-N6 61°; C2-C5-N6-C7 -177°; N6-C7-C8-C9 98°; C7-C8-C9-C10 -109° | 0.36 |

FC(F)(F)C/N=C/S

| conformer | shape | relative energy (kcal/mol) |
| --- | --- | --- |
| 1 | F1-C2-C5-N6 62°; C2-C5-N6-C7 -120°; N6-C7-S8-H12 -1° | 0.00 |
| 2 | F1-C2-C5-N6 -59°; C2-C5-N6-C7 -121°; N6-C7-S8-H12 -180° | 0.96 |
| 3 | F1-C2-C5-N6 60°; C2-C5-N6-C7 -179°; N6-C7-S8-H12 0° | 1.41 |
| 4 | F1-C2-C5-N6 -61°; C2-C5-N6-C7 -179°; N6-C7-S8-H12 180° | 2.48 |

12
FC(F)(F)C/N=C/S conformer 1, 0.00 kcal/mol
F 2.007 -0.202 -0.669
C 1.354 0.951 -0.498
F 1.688 1.756 -1.515
F 1.805 1.508 0.622
C -0.142 0.741 -0.480
N -0.512 -0.108 0.628
C -1.091 -1.196 0.332
S -1.612 -2.358 1.522
H -0.598 1.723 -0.354
H -0.422 0.339 -1.459
H -1.320 -1.504 -0.692
H -1.157 -1.650 2.563

12
FC(F)(F)C/N=C/S conformer 2, 0.96 kcal/mol
F -1.088 0.741 2.251
C -0.654 1.290 1.120
F 0.632 1.613 1.291
F -1.333 2.430 0.935
C -0.843 0.380 -0.073
N -0.127 -0.856 0.129
C 0.757 -1.143 -0.730
S 1.677 -2.620 -0.563
H -1.910 0.176 -0.147
H -0.521 0.938 -0.958
H 0.994 -0.519 -1.594
H 2.415 -2.429 -1.661

12
FC(F)(F)C/N=C/S conformer 3, 1.41 kcal/mol
F 2.333 0.366 -0.470
C 1.723 -0.466 0.373
F 2.466 -0.526 1.488
F 1.729 -1.679 -0.178
C 0.328 -0.006 0.714
N -0.469 0.065 -0.497
C -1.665 0.456 -0.358
S -2.780 0.607 -1.691
H -0.079 -0.723 1.428
H 0.420 0.966 1.202
H -2.113 0.735 0.599
H -1.892 0.205 -2.610

12
FC(F)(F)C/N=C/S conformer 4, 2.48 kcal/mol
F -0.189 -2.482 -0.679
C -0.996 -1.693 0.028
F -0.880 -2.034 1.310
F -2.255 -1.962 -0.348
C -0.701 -0.231 -0.199
N 0.660 0.061 0.204
C 1.038 1.262 0.084
S 2.668 1.705 0.543
H -0.861 -0.034 -1.260
H -1.431 0.337 0.380
H 0.412 2.073 -0.293
H 2.535 2.997 0.230